Relaxed molecules, calculated positions (Å). Atoms in no particular order

atom,x (Å),y (Å),z (Å)
H1,-3.179,0.097,1.026
C2,-0.262,-0.659,1.672
C3,0.631,0.860,-0.685
H4,-2.157,-0.542,-0.269
H5,0.282,2.284,0.857
H6,0.710,-0.352,2.063
C7,1.989,0.741,-0.385
H8,-0.888,0.417,-2.147
O9,-1.394,3.289,-1.001
C10,-2.302,0.290,0.420
H11,-0.068,-1.302,0.811
C12,2.854,0.072,-1.238
O13,-2.182,-1.957,2.200
C14,1.008,-0.365,-2.737
H15,3.904,-0.014,-1.002
H16,-1.331,1.145,2.120
C17,3.245,-1.190,-3.301
C18,-0.961,-1.466,2.743
H19,-0.319,-2.294,3.053
C20,-1.429,2.244,-0.422
H21,-2.604,-2.516,2.853
O22,-2.548,1.489,-0.341
C23,0.155,0.309,-1.877
C24,-1.040,0.573,1.234
C25,-0.287,1.542,0.300
N26,3.959,-1.761,-4.012
H27,-1.158,-0.838,3.618
H28,2.375,1.182,0.524
C29,2.360,-0.490,-2.417
H30,0.635,-0.789,-3.658

Bonds of each atom but hydrogen, with their lengths:
C2: H6 1.092, H11 1.092, C18 1.512, C24 1.521
C3: C7 1.396, C23 1.397, C25 1.509
C7: C3 1.396, C12 1.387, H28 1.082
O9: C20 1.195
C10: H1 1.083, H4 1.090, O22 1.441, C24 1.528
C12: C7 1.387, H15 1.080, C29 1.396
O13: C18 1.424, H21 0.958
C14: C23 1.386, C29 1.395, H30 1.080
C17: N26 1.158, C29 1.433
C18: C2 1.512, O13 1.424, H19 1.093, H27 1.095
C20: O9 1.195, O22 1.352, C25 1.523
O22: C10 1.441, C20 1.352
C23: C3 1.397, H8 1.083, C14 1.386
C24: C2 1.521, C10 1.528, H16 1.094, C25 1.542
C25: C3 1.509, H5 1.088, C20 1.523, C24 1.542
N26: C17 1.158
C29: C12 1.396, C14 1.395, C17 1.433

Double bond: O9=C20
Triple bond: C17#N26
Aromatic bonds: C3:C7, C3:C23, C7:C12, C12:C29, C14:C23, C14:C29

SMILES: N#Cc1ccc([C@H]2C(=O)OC[C@H]2CCO)cc1

Atoms in the order of the SMILES: N26, C17, C29, C12, C7, C3, C25, C20, O9, O22, C10, C24, C2, C18, O13, C23, C14


atom,x (Å),y (Å),z (Å)
C1,1.658,0.542,1.337
C2,-0.278,2.755,-2.447
C3,1.177,-1.017,3.158
C4,0.342,-2.109,3.659
N5,1.393,1.427,0.313
H6,0.555,-2.378,-2.790
H7,2.155,1.628,-0.310
H8,1.463,-0.376,-1.623
H9,-0.294,-0.152,1.793
H10,2.247,-1.093,3.320
H11,0.394,3.671,-0.685
H12,-3.388,-1.331,-1.543
C13,-0.094,-1.695,-2.263
H14,0.802,-2.961,4.145
C15,0.761,-0.176,2.030
C16,0.066,1.549,-0.254
H17,2.708,0.480,1.597
H18,-2.487,0.680,-0.379
C19,-0.452,0.295,-0.931
C20,-1.455,-1.936,-2.223
H21,-0.609,1.858,-2.949
C22,-1.817,0.016,-0.909
F23,-1.941,-3.022,-2.846
C24,0.400,-0.571,-1.611
C25,-2.333,-1.102,-1.556
H26,-0.242,3.668,-3.023
C27,0.068,2.753,-1.162
H28,-0.614,-2.294,3.184
H29,-0.608,1.771,0.582
O30,0.427,-0.880,4.383

Bonds of each atom but hydrogen, with their lengths:
C1: N5 1.379, C15 1.342, H17 1.083
C2: H21 1.080, H26 1.080, C27 1.331
C3: C4 1.463, H10 1.085, C15 1.467, O30 1.443
C4: C3 1.463, H14 1.083, H28 1.083, O30 1.429
N5: C1 1.379, H7 1.005, C16 1.448
C13: H6 1.080, C20 1.383, C24 1.390
C15: C1 1.342, C3 1.467, H9 1.082
C16: N5 1.448, C19 1.516, C27 1.508, H29 1.097
C19: C16 1.516, C22 1.393, C24 1.392
C20: C13 1.383, F23 1.343, C25 1.383
C22: H18 1.082, C19 1.393, C25 1.391
F23: C20 1.343
C24: H8 1.081, C13 1.390, C19 1.392
C25: H12 1.080, C20 1.383, C22 1.391
C27: C2 1.331, H11 1.085, C16 1.508
O30: C3 1.443, C4 1.429

Double bonds: C1=C15, C2=C27
Aromatic bonds: C13:C20, C13:C24, C19:C22, C19:C24, C20:C25, C22:C25

C16 [C@H]: H29, N5, C19 anticlockwise seen from C27
C1=C15 E: N5 and C3 on opposite sides

SMILES: C=C[C@H](N/C=C/[C@@H]1CO1)c1ccc(F)cc1

Atoms in the order of the SMILES: C2, C27, C16, N5, C1, C15, C3, C4, O30, C19, C22, C25, C20, F23, C13, C24